One bond to hydrogen stretched or pressed: computed positions (Å) and forces (eV/Å, ±0.009); atoms in the order of the SMILES, hydrogens last

molecule           bond    relaxed length (Å)  length (Å)  force on H, away from its neighbour (eV/Å)  energy above the relaxed shape (eV)
NCON=O             N1–H6   1.009               1.312       -5.465                                      1.132
CN(C)CSSCC(F)F     C3–H16  1.089               1.198       -2.631                                      0.158
CS/C(CC(N)=O)=N\O  C1–H11  1.087               0.999       3.812                                       0.154

NCON=O

atom x y z Fx Fy Fz
N1 -0.604 0.280 -1.259 4.155 1.673 -1.776
C2 -0.653 0.302 0.159 0.536 0.050 -0.021
O3 0.170 -0.701 0.813 -0.036 -0.008 0.037
N4 1.460 -0.170 1.006 -0.021 0.028 0.007
O5 2.180 -0.962 1.487 -0.002 -0.014 -0.006
H6 0.588 0.589 -1.713 -4.859 -1.538 1.993
H7 -0.873 -0.619 -1.631 0.334 -0.133 -0.144
H8 -1.656 0.080 0.505 -0.085 -0.036 -0.083
H9 -0.337 1.275 0.526 -0.024 -0.022 -0.006

CN(C)CSSCC(F)F

atom x y z Fx Fy Fz
C1 0.890 -1.810 -1.135 0.012 -0.012 -0.001
N2 0.046 -0.840 -1.807 -0.069 0.089 -0.083
C3 0.700 -0.277 -2.973 -1.475 1.457 -1.031
C4 -0.500 0.140 -0.933 -0.009 0.018 -0.002
S5 0.711 1.292 -0.093 0.000 -0.001 -0.008
S6 1.128 0.328 1.654 0.001 -0.005 -0.003
C7 0.011 1.137 2.824 -0.029 -0.028 -0.012
C8 -1.447 0.893 2.537 -0.005 0.022 -0.020
F9 -1.742 -0.428 2.627 0.000 0.007 0.003
F10 -2.195 1.535 3.475 0.006 -0.009 -0.010
H11 0.366 -2.219 -0.273 0.000 0.011 -0.021
H12 1.120 -2.619 -1.827 0.004 -0.009 -0.009
H13 1.835 -1.371 -0.789 0.015 0.003 0.010
H14 1.615 0.274 -2.713 -0.088 0.064 -0.049
H15 0.966 -1.082 -3.654 -0.061 0.034 -0.057
H16 -0.050 0.467 -3.537 1.656 -1.629 1.235
H17 -1.057 -0.339 -0.132 0.000 -0.011 0.013
H18 -1.151 0.810 -1.496 0.014 -0.014 0.001
H19 0.197 2.208 2.832 0.006 0.029 0.002
H20 0.248 0.722 3.803 0.010 -0.001 0.015
H21 -1.760 1.248 1.555 0.008 -0.012 0.024

CS/C(CC(N)=O)=N\O

atom x y z Fx Fy Fz
C1 -0.602 1.843 1.748 -1.623 -1.250 -3.009
S2 -0.300 0.063 1.807 -0.023 -0.029 -0.031
C3 -0.585 -0.541 0.188 -0.007 0.012 -0.008
C4 0.279 -1.715 -0.174 0.012 -0.013 -0.004
C5 1.656 -1.323 -0.698 -0.022 0.018 -0.014
N6 1.658 -0.256 -1.538 -0.050 0.013 0.000
O7 2.657 -1.939 -0.400 0.022 -0.018 0.011
N8 -1.399 -0.143 -0.718 0.018 -0.020 0.015
O9 -2.204 0.929 -0.311 0.004 0.006 0.010
H10 -0.127 2.274 0.872 -0.042 -0.026 -0.044
H11 -0.158 2.193 2.572 1.699 1.330 3.143
H12 -1.660 2.073 1.756 -0.011 -0.021 -0.060
H13 -0.224 -2.298 -0.946 0.002 0.004 -0.001
H14 0.444 -2.352 0.692 -0.006 0.000 0.002
H15 2.516 -0.028 -2.004 0.009 0.005 -0.008
H16 0.795 0.150 -1.850 0.035 -0.012 0.010
H17 -2.784 1.039 -1.067 -0.018 0.003 -0.016